Relaxed molecules, computed positions (Å). Atoms in the order of the SMILES, hydrogens last

NC(=O)C[C@H](O)COP(=O)(O)O

N1: at (1.251, -1.029, 2.128)
C2: at (0.430, -1.151, 1.069)
O3: at (0.788, -1.731, 0.040)
C4: at (-0.971, -0.619, 1.264)
C5: at (-1.779, -0.381, -0.015)
O6: at (-1.850, -1.536, -0.815)
C7: at (-1.384, 0.844, -0.827)
O8: at (-0.140, 0.669, -1.521)
P9: at (1.210, 1.235, -0.932)
O10: at (1.116, 1.611, 0.473)
O11: at (1.646, 2.443, -1.842)
O12: at (2.243, 0.128, -1.346)
H13: at (1.069, -0.305, 2.798)
H14: at (2.213, -1.282, 1.982)
H15: at (-1.500, -1.367, 1.857)
H16: at (-0.921, 0.299, 1.851)
H17: at (-2.803, -0.174, 0.309)
H18: at (-0.939, -1.828, -0.944)
H19: at (-2.131, 0.992, -1.603)
H20: at (-1.335, 1.725, -0.188)
H21: at (1.827, 2.188, -2.750)
H22: at (1.960, -0.735, -0.989)

ClC/N=C/c1ccc(Cl)cc1

Cl1: at (-1.681, 4.216, 0.227)
C2: at (-1.853, 2.823, -0.878)
N3: at (-1.427, 1.626, -0.211)
C4: at (-0.378, 1.074, -0.676)
C5: at (0.182, -0.152, -0.101)
C6: at (-0.402, -0.762, 1.012)
C7: at (0.147, -1.916, 1.544)
C8: at (1.287, -2.461, 0.959)
Cl9: at (1.972, -3.902, 1.624)
C10: at (1.883, -1.871, -0.146)
C11: at (1.323, -0.713, -0.671)
H12: at (-2.909, 2.754, -1.118)
H13: at (-1.270, 3.059, -1.770)
H14: at (0.161, 1.497, -1.532)
H15: at (-1.285, -0.318, 1.447)
H16: at (-0.295, -2.398, 2.404)
H17: at (2.767, -2.313, -0.582)
H18: at (1.778, -0.242, -1.532)

C=C(C)/C=C(\O)CC

C1: at (1.566, -0.390, 1.824)
C2: at (1.074, -1.115, 0.806)
C3: at (1.677, -2.440, 0.433)
C4: at (-0.068, -0.689, -0.012)
C5: at (-0.256, 0.550, -0.497)
O6: at (0.584, 1.593, -0.262)
C7: at (-1.397, 0.947, -1.373)
C8: at (-2.270, 2.026, -0.735)
H9: at (2.427, -0.731, 2.381)
H10: at (1.088, 0.522, 2.157)
H11: at (2.046, -2.418, -0.593)
H12: at (0.917, -3.223, 0.483)
H13: at (2.494, -2.709, 1.098)
H14: at (-0.766, -1.451, -0.332)
H15: at (1.327, 1.265, 0.258)
H16: at (-1.988, 0.059, -1.595)
H17: at (-0.991, 1.319, -2.317)
H18: at (-1.683, 2.919, -0.527)
H19: at (-2.695, 1.671, 0.203)
H20: at (-3.087, 2.299, -1.400)

C[Si](C)(C)O/C=C\c1ccccc1

C1: at (1.290, 2.067, -2.200)
Si2: at (1.563, 0.271, -1.843)
C3: at (3.339, -0.084, -1.423)
C4: at (1.001, -0.805, -3.252)
O5: at (0.608, -0.038, -0.512)
C6: at (0.510, -1.254, 0.076)
C7: at (-0.325, -1.545, 1.083)
C8: at (-1.291, -0.686, 1.766)
C9: at (-1.509, 0.662, 1.446)
C10: at (-2.448, 1.409, 2.145)
C11: at (-3.191, 0.836, 3.173)
C12: at (-2.987, -0.500, 3.499)
C13: at (-2.047, -1.248, 2.804)
H14: at (1.570, 2.681, -1.344)
H15: at (1.889, 2.387, -3.054)
H16: at (0.243, 2.264, -2.431)
H17: at (3.484, -1.124, -1.126)
H18: at (3.981, 0.103, -2.285)
H19: at (3.682, 0.549, -0.605)
H20: at (-0.061, -0.661, -3.449)
H21: at (1.163, -1.863, -3.040)
H22: at (1.549, -0.566, -4.166)
H23: at (1.166, -2.029, -0.310)
H24: at (-0.269, -2.566, 1.436)
H25: at (-0.939, 1.117, 0.652)
H26: at (-2.600, 2.447, 1.885)
H27: at (-3.920, 1.425, 3.711)
H28: at (-3.557, -0.959, 4.295)
H29: at (-1.892, -2.287, 3.063)

C=C/C=C(\C(=O)c1ccco1)c1ccccc1

C1: at (-0.225, -4.049, 2.041)
C2: at (0.307, -3.052, 1.322)
C3: at (-0.207, -1.698, 1.398)
C4: at (0.246, -0.628, 0.713)
C5: at (1.430, -0.764, -0.199)
O6: at (2.481, -1.257, 0.166)
C7: at (1.244, -0.299, -1.579)
C8: at (0.155, 0.158, -2.266)
C9: at (0.593, 0.390, -3.600)
C10: at (1.913, 0.059, -3.617)
O11: at (2.325, -0.362, -2.403)
C12: at (-0.372, 0.706, 0.849)
C13: at (0.431, 1.851, 0.818)
C14: at (-0.128, 3.113, 0.976)
C15: at (-1.499, 3.253, 1.160)
C16: at (-2.309, 2.122, 1.182)
C17: at (-1.750, 0.859, 1.026)
H18: at (-1.058, -3.874, 2.711)
H19: at (0.162, -5.055, 1.979)
H20: at (1.151, -3.244, 0.674)
H21: at (-1.044, -1.549, 2.073)
H22: at (-0.828, 0.314, -1.859)
H23: at (0.014, 0.753, -4.430)
H24: at (2.660, 0.073, -4.388)
H25: at (1.500, 1.752, 0.684)
H26: at (0.509, 3.986, 0.959)
H27: at (-1.934, 4.235, 1.279)
H28: at (-3.376, 2.223, 1.313)
H29: at (-2.388, -0.015, 1.020)

C[C@H](CS)OC(=O)COC(F)(F)F

C1: at (-1.688, -0.325, 1.949)
C2: at (-0.270, -0.321, 1.436)
C3: at (0.476, 0.979, 1.695)
S4: at (0.827, 1.252, 3.450)
O5: at (-0.367, -0.494, -0.004)
C6: at (0.709, -0.991, -0.604)
O7: at (1.724, -1.344, -0.059)
C8: at (0.529, -1.144, -2.102)
O9: at (-0.530, -0.367, -2.649)
C10: at (-0.185, 0.881, -2.996)
F11: at (0.659, 0.903, -4.032)
F12: at (-1.276, 1.537, -3.335)
F13: at (0.423, 1.542, -2.002)
H14: at (-2.170, -1.274, 1.729)
H15: at (-2.259, 0.474, 1.478)
H16: at (-1.687, -0.170, 3.026)
H17: at (0.303, -1.157, 1.835)
H18: at (-0.136, 1.823, 1.376)
H19: at (1.407, 0.999, 1.135)
H20: at (1.763, 0.302, 3.559)
H21: at (0.271, -2.181, -2.301)
H22: at (1.478, -0.924, -2.585)